A relaxed molecule, calculated positions (Å). Atoms in the order of the SMILES, hydrogens last

CC(=O)/C=C(\c1ccc(C)cc1)C1CC1

Double bonds: C2=O3, C4=C5
Aromatic bonds: C6:C7, C6:C12, C7:C8, C8:C9, C9:C11, C11:C12

Angles: C1–C2–O3 120°, C1–C2–C4 123°, O3–C2–C4 118°, C2–C4–C5 130°, C4–C5–C6 125°, C4–C5–C13 119°, C6–C5–C13 117°, C5–C6–C7 121°, C5–C6–C12 121°, C7–C6–C12 118°, C6–C7–C8 121°, C7–C8–C9 121°, C8–C9–C10 121°, C8–C9–C11 118°, C10–C9–C11 121°, C9–C11–C12 121°, C6–C12–C11 121°, C5–C13–C14 121°, C5–C13–C15 121°, C14–C13–C15 59°, C13–C14–C15 60°, C13–C15–C14 60°

C4=C5 Z: C2 and C6 on the same side

31
CC(=O)/C=C(\c1ccc(C)cc1)C1CC1
C 0.293 -2.083 2.159
C 1.756 -2.030 1.801
O 2.547 -2.771 2.361
C 2.293 -1.098 0.784
C 1.661 -0.217 -0.015
C 0.192 0.005 -0.031
C -0.634 -0.746 -0.867
C -2.006 -0.529 -0.890
C -2.593 0.448 -0.085
C -4.080 0.662 -0.089
C -1.762 1.208 0.737
C -0.389 0.994 0.762
C 2.471 0.590 -0.960
C 1.951 0.931 -2.338
C 2.088 2.010 -1.313
H 0.167 -2.818 2.947
H -0.309 -2.356 1.293
H -0.061 -1.109 2.494
H 3.371 -1.179 0.699
H -0.197 -1.513 -1.494
H -2.630 -1.126 -1.542
H -4.561 0.050 0.675
H -4.512 0.390 -1.050
H -4.326 1.701 0.116
H -2.193 1.977 1.365
H 0.240 1.590 1.412
H 3.533 0.396 -0.899
H 2.662 0.895 -3.150
H 0.951 0.609 -2.584
H 1.179 2.401 -0.884
H 2.896 2.718 -1.414